## Computed effects of one substituent (gas phase, 298.15 K, machine-learned potential, ±2 kJ/mol)

### Bond dissociation enthalpy

substituent: molecule, product, bond dissociation enthalpy (kJ/mol)
tert-butyl: C=Cc1cccc(C(C)(C)C)n1, C=Cc1c[c]cc(C(C)(C)C)n1 + [H], 467
aminomethyl: C=Cc1cccc(CN)n1, C=Cc1c[c]cc(CN)n1 + [H], 467
isopropyl: C=Cc1cccc(C(C)C)n1, C=Cc1c[c]cc(C(C)C)n1 + [H], 468
ethyl: C=Cc1cccc(CC)n1, C=Cc1c[c]cc(CC)n1 + [H], 468
cyclopropyl: C=Cc1cccc(C2CC2)n1, C=Cc1c[c]cc(C2CC2)n1 + [H], 468
H: C=Cc1ccccn1 (2-vinylpyridine), C=Cc1c[c]ccn1 + [H], 468
vinyl: C=Cc1cccc(C=C)n1, C=Cc1c[c]cc(C=C)n1 + [H], 469
methylthio: C=Cc1cccc(SC)n1, C=Cc1c[c]cc(SC)n1 + [H], 469
mercapto: C=Cc1cccc(S)n1, C=Cc1c[c]cc(S)n1 + [H], 470
hydroxymethyl: C=Cc1cccc(CO)n1, C=Cc1c[c]cc(CO)n1 + [H], 470
carbamoyl: C=Cc1cccc(C(N)=O)n1, C=Cc1c[c]cc(C(N)=O)n1 + [H], 470
methoxycarbonyl: C=Cc1cccc(C(=O)OC)n1, C=Cc1c[c]cc(C(=O)OC)n1 + [H], 470
acetamido: C=Cc1cccc(NC(C)=O)n1, C=Cc1c[c]cc(NC(C)=O)n1 + [H], 470
methylsulfonyl: C=Cc1cccc(S(C)(=O)=O)n1, C=Cc1c[c]cc(S(C)(=O)=O)n1 + [H], 471
hydroxy: C=Cc1cccc(O)n1, C=Cc1c[c]cc(O)n1 + [H], 471
acetoxy: C=Cc1cccc(OC(C)=O)n1, C=Cc1c[c]cc(OC(C)=O)n1 + [H], 472
carboxy: C=Cc1cccc(C(=O)O)n1, C=Cc1c[c]cc(C(=O)O)n1 + [H], 472
cyano: C=Cc1cccc(C#N)n1, C=Cc1c[c]cc(C#N)n1 + [H], 472
fluoro: C=Cc1cccc(F)n1, C=Cc1c[c]cc(F)n1 + [H], 472
nitro: C=Cc1cccc([N+](=O)[O-])n1, C=Cc1c[c]cc([N+](=O)[O-])n1 + [H], 473

### Hydration of the carbonyl group with O

substituent: molecule, product, reaction enthalpy (kJ/mol)
cyano: N#CCC(=O)c1cccc(C#N)c1, N#CCC(O)(O)c1cccc(C#N)c1, -30
nitro: N#CCC(=O)c1cccc([N+](=O)[O-])c1, N#CCC(O)(O)c1cccc([N+](=O)[O-])c1, -30
trifluoromethyl: N#CCC(=O)c1cccc(C(F)(F)F)c1, N#CCC(O)(O)c1cccc(C(F)(F)F)c1, -29
bromo: N#CCC(=O)c1cccc(Br)c1, N#CCC(O)(O)c1cccc(Br)c1, -28
chloro: N#CCC(=O)c1cccc(Cl)c1, N#CCC(O)(O)c1cccc(Cl)c1, -28
ethynyl: C#Cc1cccc(C(=O)CC#N)c1, C#Cc1cccc(C(O)(O)CC#N)c1, -28
carboxy: N#CCC(=O)c1cccc(C(=O)O)c1, N#CCC(O)(O)c1cccc(C(=O)O)c1, -27
mercapto: N#CCC(=O)c1cccc(S)c1, N#CCC(O)(O)c1cccc(S)c1, -27
carbamoyl: N#CCC(=O)c1cccc(C(N)=O)c1, N#CCC(O)(O)c1cccc(C(N)=O)c1, -26
H: N#CCC(=O)c1ccccc1, N#CCC(O)(O)c1ccccc1, -26
methyl: Cc1cccc(C(=O)CC#N)c1, Cc1cccc(C(O)(O)CC#N)c1, -25
methoxy: COc1cccc(C(=O)CC#N)c1, COc1cccc(C(O)(O)CC#N)c1, -24
cyclopropyl: N#CCC(=O)c1cccc(C2CC2)c1, N#CCC(O)(O)c1cccc(C2CC2)c1, -24
dimethylamino: CN(C)c1cccc(C(=O)CC#N)c1, CN(C)c1cccc(C(O)(O)CC#N)c1, -24
ethyl: CCc1cccc(C(=O)CC#N)c1, CCc1cccc(C(O)(O)CC#N)c1, -24
acetamido: CC(=O)Nc1cccc(C(=O)CC#N)c1, CC(=O)Nc1cccc(C(O)(O)CC#N)c1, -24
tert-butyl: CC(C)(C)c1cccc(C(=O)CC#N)c1, CC(C)(C)c1cccc(C(O)(O)CC#N)c1, -23
phenyl: N#CCC(=O)c1cccc(-c2ccccc2)c1, N#CCC(O)(O)c1cccc(-c2ccccc2)c1, -23
aminomethyl: N#CCC(=O)c1cccc(CN)c1, N#CCC(O)(O)c1cccc(CN)c1, -23
hydroxymethyl: N#CCC(=O)c1cccc(CO)c1, N#CCC(O)(O)c1cccc(CO)c1, -22

### Proton affinity

substituent: molecule, product, proton affinity (kJ/mol)
bromo: C=C(Br)C1CO1, C=C(Br)C1C[OH+]1, 771
chloro: C=C(Cl)C1CO1, C=C(Cl)C1C[OH+]1, 791
2-thienyl: C=C(c1cccs1)C1CO1, C=C(c1cccs1)C1C[OH+]1, 802
fluoromethyl: C=C(CF)C1CO1, C=C(CF)C1C[OH+]1, 804
methyl: C=C(C)C1CO1 (isopropenyloxirane), C=C(C)C1C[OH+]1, 806
difluoromethyl: C=C(C(F)F)C1CO1, C=C(C(F)F)C1C[OH+]1, 806
chloromethyl: C=C(CCl)C1CO1, C=C(CCl)C1C[OH+]1, 807
mercapto: C=C(S)C1CO1, C=C(S)C1C[OH+]1, 809
isopropenyl: C=C(C)C(=C)C1CO1, C=C(C)C(=C)C1C[OH+]1, 811
ethyl: C=C(CC)C1CO1, C=C(CC)C1C[OH+]1, 811
ethynyl: C#CC(=C)C1CO1, C#CC(=C)C1C[OH+]1, 812
cyclopropyl: C=C(C1CC1)C1CO1, C=C(C1CC1)C1C[OH+]1, 814
cyclobutyl: C=C(C1CCC1)C1CO1, C=C(C1CCC1)C1C[OH+]1, 817
4-fluorophenyl: C=C(c1ccc(F)cc1)C1CO1, C=C(c1ccc(F)cc1)C1C[OH+]1, 819
trimethylsilyl: C=C(C1CO1)[Si](C)(C)C, C=C(C1C[OH+]1)[Si](C)(C)C, 825
methoxy: C=C(OC)C1CO1, C=C(OC)C1C[OH+]1, 827
methylthio: C=C(SC)C1CO1, C=C(SC)C1C[OH+]1, 829
dihydroxyboryl: C=C(B(O)O)C1CO1, C=C(B(O)O)C1C[OH+]1, 842
benzyl: C=C(Cc1ccccc1)C1CO1, C=C(Cc1ccccc1)C1C[OH+]1, 855
hydroxymethyl: C=C(CO)C1CO1, C=C(CO)C1C[OH+]1, 857